Bonds broken and formed (calculated, isolated molecules, 298.15 K, bond dissociation enthalpies in kJ/mol, ±2 kJ/mol)

C[Si](C)(C)CCCN + hydrogen sulfide, S → NCCS + C[Si](C)(C)C; broken C-C in C[Si](C)(C)CCCN 362, S-H in hydrogen sulfide, S 380; formed C-S in NCCS 317, C-H in C[Si](C)(C)C 424; ΔH 742 - 741 = 1 kJ/mol

O=[N+]([O-])c1cccc(NCO)c1 + hydrogen chloride, Cl → O=[N+]([O-])c1cc(Cl)cc(NCO)c1 + hydrogen, [H][H]; broken C-H in O=[N+]([O-])c1cccc(NCO)c1 473, Cl-H in hydrogen chloride, Cl 431; formed C-Cl in O=[N+]([O-])c1cc(Cl)cc(NCO)c1 403, H-H in hydrogen, [H][H] 435; ΔH 904 - 838 = 66 kJ/mol

O=CCCCCP(=O)(O)O + chlorine, ClCl → O=CCCC(Cl)CP(=O)(O)O + hydrogen chloride, Cl; broken C-H in O=CCCCCP(=O)(O)O 401, Cl-Cl in chlorine, ClCl 242; formed C-Cl in O=CCCC(Cl)CP(=O)(O)O 340, H-Cl in hydrogen chloride, Cl 431; ΔH 643 - 771 = -128 kJ/mol

C=CC(CF)OC=N + hydrogen, [H][H] → C=CCCF + N=CO; broken C-O in C=CC(CF)OC=N 280, H-H in hydrogen, [H][H] 435; formed C-H in C=CCCF 360, O-H in N=CO 429; ΔH 715 - 789 = -74 kJ/mol